Bonds broken and formed, calculated (gas phase, 298.15 K, bond dissociation enthalpies in kcal/mol, machine-learned potential, ±0.5 kcal/mol)

OC1CC1 + F -> FC1CC1 + O: ΔH 0.6 kcal/mol
  broken: C-O in OC1CC1 102.7, F-H in F 136.3
  formed: C-F in FC1CC1 119.8, O-H in O 118.6

CN(C=O)CC(N)=O + F -> CF + NC(=O)CNC=O: ΔH 10.1 kcal/mol
  broken: C-N in CN(C=O)CC(N)=O 94.4, F-H in F 136.3
  formed: C-F in CF 110.3, N-H in NC(=O)CNC=O 110.3

O=C1CCCN1Br + Cl -> O=C1CC(Cl)CN1Br + [H][H]: ΔH 15.7 kcal/mol
  broken: C-H in O=C1CCCN1Br 98.9, Cl-H in Cl 103.0
  formed: C-Cl in O=C1CC(Cl)CN1Br 82.1, H-H in [H][H] 104.1